Computed conformers (gas phase, atoms numbered as in the SMILES, hydrogens last, ±0.1 kcal/mol)

CC(=O)c1onnc1O[C@]1(C(C)C)O[C@@H]1OC(F)(F)F

{"conformer": "1", "shape": "C1-C2-C4-O5 -178°; N7-C8-O9-C10 6°; C8-O9-C10-C11 -84°; O9-C10-C11-C12 -67°; O14-C15-O16-C17 96°", "relative_energy_kcal_per_mol": 0.00}
{"conformer": "2", "shape": "C1-C2-C4-O5 -3°; N7-C8-O9-C10 4°; C8-O9-C10-C11 -84°; O9-C10-C11-C12 169°; O14-C15-O16-C17 97°", "relative_energy_kcal_per_mol": 0.34}
{"conformer": "3", "shape": "C1-C2-C4-O5 -180°; N7-C8-O9-C10 -35°; C8-O9-C10-C11 91°; O9-C10-C11-C12 179°; O14-C15-O16-C17 99°", "relative_energy_kcal_per_mol": 0.94}
{"conformer": "4", "shape": "C1-C2-C4-O5 -179°; N7-C8-O9-C10 18°; C8-O9-C10-C11 -103°; O9-C10-C11-C12 -65°; O14-C15-O16-C17 96°", "relative_energy_kcal_per_mol": 1.18}
{"conformer": "5", "shape": "C1-C2-C4-O5 -3°; N7-C8-O9-C10 5°; C8-O9-C10-C11 -98°; O9-C10-C11-C12 59°; O14-C15-O16-C17 96°", "relative_energy_kcal_per_mol": 1.42}

CCC=C=CCC(C)C

{"conformer": "1", "shape": "C1-C2-C3-C4 1°; C4-C5-C6-C7 -116°; C5-C6-C7-C8 64°", "relative_energy_kcal_per_mol": 0.00}
{"conformer": "2", "shape": "C1-C2-C3-C4 -117°; C4-C5-C6-C7 -117°; C5-C6-C7-C8 63°", "relative_energy_kcal_per_mol": 0.22}
{"conformer": "3", "shape": "C1-C2-C3-C4 118°; C4-C5-C6-C7 -119°; C5-C6-C7-C8 -173°", "relative_energy_kcal_per_mol": 0.35}
{"conformer": "4", "shape": "C1-C2-C3-C4 115°; C4-C5-C6-C7 117°; C5-C6-C7-C8 -65°", "relative_energy_kcal_per_mol": 0.38}
{"conformer": "5", "shape": "C1-C2-C3-C4 -116°; C4-C5-C6-C7 -107°; C5-C6-C7-C8 -60°", "relative_energy_kcal_per_mol": 0.77}

NC[C@H](CC(F)F)C1CCC1

{"conformer": "1", "shape": "H12-N1-C2-C3 -87°; N1-C2-C3-C4 54°; C2-C3-C4-C5 60°; C3-C4-C5-F6 47°; C2-C3-C8-C9 -170°", "relative_energy_kcal_per_mol": 0.00}
{"conformer": "2", "shape": "H12-N1-C2-C3 -78°; N1-C2-C3-C4 61°; C2-C3-C4-C5 166°; C3-C4-C5-F6 -60°; C2-C3-C8-C9 -164°", "relative_energy_kcal_per_mol": 0.55}
{"conformer": "3", "shape": "H12-N1-C2-C3 -162°; N1-C2-C3-C4 63°; C2-C3-C4-C5 83°; C3-C4-C5-F6 178°; C2-C3-C8-C9 -61°", "relative_energy_kcal_per_mol": 0.55}
{"conformer": "4", "shape": "H12-N1-C2-C3 -153°; N1-C2-C3-C4 -76°; C2-C3-C4-C5 61°; C3-C4-C5-F6 -82°; C2-C3-C8-C9 -170°", "relative_energy_kcal_per_mol": 0.95}
{"conformer": "5", "shape": "H12-N1-C2-C3 -176°; N1-C2-C3-C4 50°; C2-C3-C4-C5 50°; C3-C4-C5-F6 174°; C2-C3-C8-C9 -179°", "relative_energy_kcal_per_mol": 1.18}

CN[C@H]1N[C@H]2[C@@H]3[C@](NC(C)=O)([C@@]2(CO)[C@H]1N(C)C)[C@]3(OC)C(C)=O

{"conformer": "1", "shape": "C1-N2-C3-N4 59°; C6-C7-N8-C9 -30°; C7-N8-C9-C10 166°; C7-C12-C13-O14 -63°; C12-C13-O14-H39 71°; hydrogen bond N2-H···O24 2.10 Å; hydrogen bond O14-H···O11 1.77 Å", "relative_energy_kcal_per_mol": 0.00}
{"conformer": "2", "shape": "C1-N2-C3-N4 160°; C6-C7-N8-C9 -26°; C7-N8-C9-C10 166°; C7-C12-C13-O14 -60°; C12-C13-O14-H39 69°; hydrogen bond N2-H···O24 2.17 Å; hydrogen bond O14-H···O11 1.78 Å", "relative_energy_kcal_per_mol": 2.71}
{"conformer": "3", "shape": "C1-N2-C3-N4 66°; C6-C7-N8-C9 -36°; C7-N8-C9-C10 163°; C7-C12-C13-O14 -161°; C12-C13-O14-H39 172°; hydrogen bond N2-H···O24 2.04 Å", "relative_energy_kcal_per_mol": 3.59}
{"conformer": "4", "shape": "C1-N2-C3-N4 66°; C6-C7-N8-C9 -15°; C7-N8-C9-C10 -178°; C7-C12-C13-O14 84°; C12-C13-O14-H39 31°; hydrogen bond N2-H···O24 1.98 Å; hydrogen bond O14-H···N16 2.03 Å", "relative_energy_kcal_per_mol": 3.99}
{"conformer": "5", "shape": "C1-N2-C3-N4 -39°; C6-C7-N8-C9 -14°; C7-N8-C9-C10 15°; C7-C12-C13-O14 79°; C12-C13-O14-H39 -165°; hydrogen bond N4-H···O24 1.95 Å", "relative_energy_kcal_per_mol": 6.64}

CN[C@H]1N[C@H]2[C@@H]3[C@](NC(C)=O)([C@@]2(CO)[C@H]1N(C)C)[C@@]3(OC)C(C)=O

{"conformer": "1", "shape": "C1-N2-C3-N4 66°; C6-C7-N8-C9 -26°; C7-N8-C9-C10 158°; C7-C12-C13-O14 -67°; C12-C13-O14-H39 64°; hydrogen bond N2-H···O20 1.96 Å; hydrogen bond O14-H···O11 1.76 Å", "relative_energy_kcal_per_mol": 0.00}
{"conformer": "2", "shape": "C1-N2-C3-N4 65°; C6-C7-N8-C9 121°; C7-N8-C9-C10 179°; C7-C12-C13-O14 -45°; C12-C13-O14-H39 -166°; hydrogen bond N2-H···O20 1.93 Å; hydrogen bond N8-H···O14 2.08 Å", "relative_energy_kcal_per_mol": 2.40}
{"conformer": "3", "shape": "C1-N2-C3-N4 58°; C6-C7-N8-C9 -26°; C7-N8-C9-C10 161°; C7-C12-C13-O14 79°; C12-C13-O14-H39 -66°; hydrogen bond N4-H···O20 2.11 Å", "relative_energy_kcal_per_mol": 3.21}
{"conformer": "4", "shape": "C1-N2-C3-N4 73°; C6-C7-N8-C9 178°; C7-N8-C9-C10 -168°; C7-C12-C13-O14 -50°; C12-C13-O14-H39 70°; hydrogen bond N8-H···O24 2.10 Å", "relative_energy_kcal_per_mol": 3.49}
{"conformer": "5", "shape": "C1-N2-C3-N4 72°; C6-C7-N8-C9 110°; C7-N8-C9-C10 176°; C7-C12-C13-O14 80°; C12-C13-O14-H39 35°; hydrogen bond N2-H···O20 1.93 Å; hydrogen bond N8-H···O14 2.24 Å; hydrogen bond O14-H···N16 2.09 Å", "relative_energy_kcal_per_mol": 4.03}

CP(C)/C=C/C1CC1

{"conformer": "1", "shape": "C1-P2-C4-C5 132°; C4-C5-C6-C7 -84°", "relative_energy_kcal_per_mol": 0.00}
{"conformer": "2", "shape": "C1-P2-C4-C5 -50°; C4-C5-C6-C7 -34°", "relative_energy_kcal_per_mol": 3.26}